Cube of single atoms of O, O19, computed:

Start (Å):
O 0.00 -0.04 -0.03
O 1.29 0.03 0.02
O 2.59 0.12 0.02
O 2.59 1.10 0.01
O 2.74 2.39 0.04
O 1.70 2.70 -0.06
O 0.44 2.74 0.02
O 0.03 1.85 0.03
O -0.05 0.03 1.96
O 1.82 -0.01 2.64
O 2.65 0.47 2.64
O 2.70 1.62 2.64
O 2.49 2.73 2.58
O 1.20 2.74 2.71
O 0.05 2.45 2.72
O -0.06 1.23 2.69
O 2.63 -0.00 1.32
O 2.59 2.63 1.24
O 0.01 2.70 1.43

Relaxed: 3 O3 and 5 O2 (oxygen)
Energy released: 2180 kcal/mol, ±2%

Relaxed positions (Å):
O -1.50 -1.13 -0.19
O -0.35 -1.40 -0.40
O 2.49 -0.11 0.14
O 2.79 0.46 -0.95
O 3.44 3.52 -0.54
O 2.93 3.31 -1.68
O -0.30 2.86 -1.26
O -0.14 1.77 -0.76
O 0.11 0.60 2.12
O 2.14 -1.00 4.09
O 3.33 -1.20 4.09
O 3.70 1.98 3.55
O 3.15 3.13 3.53
O 1.90 3.16 3.33
O -1.14 3.80 2.91
O -0.37 0.67 3.23
O 3.16 0.22 1.16
O 2.80 3.09 0.47
O -0.75 3.71 1.77

Heated to 2200 K, 1.5 ps at each temperature: 2 O3, 6 O2 (oxygen) and O


Heart of single atoms of Al and O, Al10O10:

Start (Å):
O -0.01 1.92 0.05
Al 0.84 3.76 0.01
O 2.40 4.61 0.08
Al 4.38 4.56 0.00
O 5.75 3.24 -0.06
Al 6.46 1.55 -0.03
O 5.64 -0.37 -0.02
Al 4.59 -1.67 0.01
O 3.03 -3.03 0.08
Al 1.67 -4.44 -0.04
O 0.36 -5.89 -0.11
Al -1.74 -4.40 0.13
O -3.14 -3.18 0.01
Al -4.53 -1.72 -0.06
O -5.65 -0.30 0.02
Al -6.38 1.49 0.04
O -5.92 3.32 -0.02
Al -4.42 4.51 0.00
O -2.50 4.63 -0.11
Al -0.82 3.58 0.02

Relaxed: Al10O10
Energy released: 2251 kJ/mol, ±2%


Spring of single atoms of O, O25:

Start (Å):
O 1.92 -0.08 -0.03
O 1.48 1.07 0.34
O 0.41 1.77 0.50
O -0.64 1.74 0.81
O -1.55 0.94 1.08
O -1.73 -0.13 1.40
O -1.46 -1.26 1.49
O -0.34 -1.87 1.74
O 0.78 -1.71 2.03
O 1.68 -0.73 2.40
O 1.96 0.20 2.71
O 1.28 1.36 2.74
O 0.21 1.75 2.97
O -0.93 1.67 3.33
O -1.66 0.76 3.53
O -1.74 -0.39 3.81
O -1.13 -1.50 3.96
O -0.16 -1.81 4.34
O 0.98 -1.50 4.61
O 1.78 -0.56 4.84
O 1.92 0.62 5.09
O 0.98 1.49 5.30
O -0.17 1.82 5.66
O -1.37 1.43 5.94
O -2.10 0.39 6.09

Relaxed: O3 and 11 O2 (oxygen)
Energy released: 7578 kJ/mol, ±2%

Relaxed positions (Å):
O 1.12 -0.59 0.43
O 2.00 0.05 -0.08
O -0.33 2.20 -0.68
O -1.23 2.90 -0.11
O -2.42 2.77 -0.54
O -2.04 -0.01 0.69
O -2.02 -1.07 0.11
O -0.10 -3.33 1.56
O 0.82 -3.20 2.34
O 2.38 -0.67 3.43
O 3.31 -0.04 2.98
O 0.83 1.87 2.31
O 0.91 3.07 2.42
O -2.00 2.70 3.85
O -2.33 2.12 2.85
O -0.75 -0.65 3.51
O -1.75 -1.33 3.53
O 0.10 -3.02 5.61
O 1.17 -2.46 5.61
O 3.44 -0.32 6.44
O 3.77 0.79 6.10
O 0.66 1.45 5.42
O 0.40 0.63 6.26
O -2.75 1.26 6.71
O -2.83 0.36 5.91


Star of single atoms of B and N, B10N10:

Start (Å):
B -0.41 3.49 -0.02
N -0.80 2.20 0.04
B -1.24 0.92 0.05
N -1.68 -0.53 0.00
B -2.12 -1.78 0.00
N -2.58 -2.99 0.13
B -1.23 -2.69 0.05
N -0.12 -1.92 0.02
B 1.06 -1.09 -0.01
N 2.05 -0.28 0.05
B 3.12 0.55 0.03
N 4.37 1.42 -0.09
B 2.08 1.47 -0.02
N 0.76 1.52 0.01
B -2.08 1.44 -0.07
N -3.44 1.48 0.05
B -3.21 0.46 -0.06
N 1.12 -2.72 0.11
B 2.23 -3.53 -0.05
N 2.11 -1.83 0.01

Relaxed: B10N10
Energy released: 4996 kJ/mol, ±2%

Heated to 2200 K, 1.5 ps at each temperature: B9N8, N2 (nitrogen) and B


Star of single atoms of S and Zn, Zn10S11:

Start (Å):
S (-0.05, 6.99, 0.09); Zn (-0.56, 5.04, -0.15); S (-1.33, 3.18, -0.09); Zn (-1.93, 1.22, -0.02); S (-2.53, -0.72, -0.04); Zn (-3.02, -2.48, -0.16); S (-3.68, -4.48, 0.19); Zn (-1.85, -4.02, 0.03); S (-0.23, -2.79, -0.06); Zn (1.46, -1.70, -0.00); S (3.04, -0.48, -0.09); Zn (4.65, 0.67, -0.13); S (6.26, 1.89, 0.01); Zn (2.98, 2.21, 0.08); S (1.00, 2.08, -0.12); Zn (-3.07, 2.11, -0.02); S (-5.02, 2.18, -0.02); Zn (-4.81, 0.70, 0.01); S (1.77, -3.97, 0.05); Zn (3.40, -5.14, 0.01); S (3.13, -2.49, 0.01)

Relaxed: Zn10S11
Energy released: 54.5 eV, ±2%


Table of single atoms of C, H, N and O, C2H16N2O2:

Start (Å):
H -2.29 -1.47 0.08
H -1.21 -1.58 0.02
H -0.13 -1.43 0.02
H 0.97 -1.44 0.01
H 2.21 -1.48 0.07
H 2.25 -0.60 -0.04
H 2.26 0.52 0.07
H 2.34 1.49 0.05
H 1.18 1.53 0.02
H 0.18 1.43 -0.02
H -1.01 1.47 0.06
H -2.19 1.62 -0.09
H -2.32 0.60 0.08
H -2.22 -0.42 -0.09
C -2.32 -1.63 -1.22
C -2.38 -1.61 -2.34
N -2.29 1.50 -1.14
N -2.32 1.61 -2.38
O 2.28 -1.52 -1.01
O 2.29 -1.59 -2.24
H 2.29 1.49 -1.12
H 2.24 1.60 -2.40

Relaxed: C2H2, 7 H2, N2 (nitrogen) and O2 (oxygen)
Energy released: 25.6 eV, ±2%

Relaxed positions (Å):
H -3.31 -2.85 -0.60
H -1.68 -1.94 -0.39
H -0.15 -0.23 0.70
H 0.40 -0.59 0.35
H 3.02 -0.88 -0.90
H 3.03 -0.51 -0.26
H 2.72 1.43 2.16
H 2.09 1.24 1.82
H 1.71 2.25 -0.95
H 1.19 2.11 -1.46
H -0.38 2.65 1.80
H -1.01 2.39 1.51
H -2.87 -0.12 1.96
H -2.96 0.07 1.25
C -2.51 -2.25 -1.02
C -2.54 -1.87 -2.26
N -2.19 1.61 -1.25
N -1.87 1.95 -2.25
O 3.34 -1.62 -3.57
O 3.15 -1.53 -4.76
H 0.02 -0.72 -2.95
H 0.59 -0.51 -2.53